Bond dissociation enthalpy by substituent (calculated, gas phase, 298.15 K, machine-learned potential, ±2 kJ/mol)

substituent: molecule; product; bond dissociation enthalpy (kJ/mol)
vinyl: C=Cc1cccc2ccc(SC)cc12; C=Cc1[c]ccc2ccc(SC)cc12 + [H]; 471
methylthio: CSc1ccc2cccc(SC)c2c1; CSc1ccc2cc[c]c(SC)c2c1 + [H]; 473
aminomethyl: CSc1ccc2cccc(CN)c2c1; CSc1ccc2cc[c]c(CN)c2c1 + [H]; 471
methoxy: COc1cccc2ccc(SC)cc12; COc1[c]ccc2ccc(SC)cc12 + [H]; 472
ethyl: CCc1cccc2ccc(SC)cc12; CCc1[c]ccc2ccc(SC)cc12 + [H]; 470